**Molecules heated until they break, 1.5 ps at each temperature, computed**

| SMILES | first breaks at (K) | bonds broken | pieces |
| --- | --- | --- | --- |
| [N-]=[N+]=N[SiH2]/C=C/PN(P/C=C/[SiH2]N=[N+]=[N-])P/C=C/[SiH2]N=[N+]=[N-] | 3200 | N–P | C4H10N7P2Si2 and C2H5N3PSi |
| COC(C)(C)[SiH2][Si]1(C#CSNNN)O[SiH](C)O[SiH](C(=O)C2CC2)O1 | 2500 | N–H and N–S | C11H22O5SSi4 and H3N3 |
| COC12CC3CC(CC(P)(C3)C1)C2 | 4000 | 4 C–C, 3 C–H, C–O and C–P | C7H10, C3H3, CH2O, H3P and H |
| COBNC(=O)CC(=O)OC(=O)NN | 4000 | C–C, C–O and N–H | C2H4BNO2, CH4N2O2 and C2H2O |
| CC#CC1COC(C23CC4CC(CC(C4)C2)C3)COCCO1 | 3200 | 2 C–C and C–O | C18H26O2 and CH2O |
| CNNC12C3C4(OC(F)(F)S)C5(C=CC(=O)NOC(F)(F)F)C3([SiH2]O)C1(S)C5(N=[N+]=[N-])C24S[SiH2]/N=N/Cl | 1000 | Cl–N and N–Si | C14H16ClF5N6O4S3Si2 and N2 (nitrogen) |
| [N-]=[N+]=NNC(=O)c1ccc(-c2ccc(C3CC34CC4c3ccc(-c4ccc(C(=O)NN=[N+]=[N-])cc4)cc3)cc2)cc1 | 2500 | C–C, 2 C–N, 2 N=N and N–H | C30H22O, HN2, 3 N2, CO (carbon monoxide) and H |
| N#CSSc1c(N=[N+]=[N-])cc2ccc3c(S)cc(C(=O)O)c4ccc1c2c34 | 2500 | N=N and S–S | C17H8NO2S2, CNS and N2 |
| O=C(O)OO[Si]1(OOC(=O)O)O[Si](OOC(=O)O)(OOC(=O)O)O[Si](OOC(=O)O)(OOC(=O)O)O1 | 2500 | O–O | C5H5O24Si3 and CHO3 |
| O=C(/N=N/OC(=O)C1COCCOCCO1)c1ccccc1 | 1000 | C–C, C–N and N–O | C6H11O3, C7H5O, CO2 and N2 (nitrogen) |
| C=COO[SiH2][SiH2]C(F)(F)OC | 1800 | O–O | C2H7F2O2Si2 and C2H3O |
| O=C(Cc1ccccc1)S[Si]1(SC(=O)Cc2ccccc2)O[Si](SC(=O)Cc2ccccc2)(SC(=O)Cc2ccccc2)O[Si](SC(=O)Cc2ccccc2)(SC(=O)Cc2ccccc2)O1 | 3200 | 4 C–C and 4 C–S | C16H14O5S6Si3, 4 C7H7 and 4 CO |
| O=C(O)ON(N=NOO)C(F)(F)F | 2500 | C–O, N–N, N–O and O–H | CF3NO, CO2 (carbon dioxide), HO2, N2 and H |
| CC1CC(C)C1C | 4000 | 4 C–C and 3 C–H | C6H8, CH4 and 2 H |
| CP1(S)=N[PH](c2ccc(NC3CCCCC3)cc2)=NP(OOC(=O)Br)(C23CC4CC(CC(C4)C2)C3)=N1 | 1800 | Br–C and O–O | C23H36N4OP3S, CO2 and Br |
| O=[N+]([O-])c1ccc(N=NNN=Nc2ccc([N+](=O)[O-])cc2)cc1 | 1800 | C–N and N–N | C6H5N4O2, C6H4NO2 and N2 |
| CO/C=C/NNc1cc(NO)ccc1CN=[N+]=[N-] | 2500 | N–N | C7H8N5O and C3H6NO |
| [SiH3][PH]1=N[PH2]=NP([SiH3])([SiH3])=N1 | 3200 | N=P, P–H, P–Si and Si–H | P3Si2H8N3 and H4Si |
| [N-]=[N+]=NC(=O)N=NS(=O)(=O)C=CC#CC12CC3CC(CC(C3)C1)C2 | 1800 | C–N and N–S | C15H17N3O3S and N2 |
| CC(C)(/C=C/OBr)[SiH](C(C)(C)/C=C/OBr)[Si](C(C)(C)/C=C/OBr)(C(C)(C)/C=C/OBr)C(C)(C)/C=C/OBr | 1000 | Br–O | C25H41Br4O5Si2 and Br |


| SMILES | first breaks at (K) | bonds broken | pieces |
| --- | --- | --- | --- |
| Clc1c(Cl)c(Cl)c2c(Cl)ccc(Cl)c2c1Cl | none up to 4000 | none | C10H2Cl6 |
| CO[SiH](Sc1ccc(Br)cc1)[SiH](BC1CC1)C(=O)F | 3200 | C–F, C–Si, Si–H and Si–Si | C7H7BrOSSi, C3H8BFSi and CO (carbon monoxide) |
| O=C(N[SiH2]S)c1ccc([SiH2][SiH2]c2ccc(C(=O)N[SiH2]S)cc2)cc1 | 4000 | C~C, 2 C–H, Si–H and Si–Si | C7H10NOSSi2, C7H9NOSSi2 and H |
| O=C(OSSCl)SSc1cccc(SSC(=O)OSSCl)c1SSC(=O)OSSCl | 1800 | C–S and O–S | C8H3Cl2O4S10, CO2 (carbon dioxide) and S2Cl |
| [N-]=[N+]=NSSNC(=O)PS(=O)(=O)OC/C=C/Br | 2500 | N=N | C4H6BrN2O4PS3 and N2 |
| O=[N+]([O-])B1NBNB(P)N1 | 4000 | 2 B–N, B–P, N=O and N–H | B3H4N3O, H2P and NO |
| C1C2CC3CC1CC(SSC1CC(SSC45CC6CC(CC(C6)C4)C5)CC(SSC45CC6CC(CC(C6)C4)C5)C1)(C2)C3 | 2500 | C–H and C–S | C26H38S4, C10H15S2 and H |
| c1ccc(NN[SiH2]C23CC(C45CC6CC(CC(C6)C4)C5)(C2)C3)cc1 | 4000 | 6 C–C, C–Si and N–N | C10H13, C6H6N, C5H8 and SiH3N |
| O=[N+]([O-])C1COC([N+](=O)[O-])COC([N+](=O)[O-])CO1 | 2500 | C–N | C6H9N2O7 and NO2 |
| CC(C)(OO[N+](=O)[O-])c1csc(C(C)(C)OO[N+](=O)[O-])c1 | 1800 | 2 N–O | C10H14O4S and 2 NO2 |
| O=CSC1CC(SC=O)CC(SC=O)C1 | 3200 | C–C, 3 C–H and 2 C–S | C7H10OS2, COS (carbonyl sulfide), CO and 2 H |
| CC(C)(S)CC1CCC1NNC12CC(C(F)(F)F)(C1)C2 | 3200 | 2 C–C, C–H and N–N | C8H15NS and C6H8F3N |
| O=S(=O)(SC(F)(F)NNC12CC3CC(CC(C3)C1)C2)SC(F)(F)NNC12CC3CC(CC(C3)C1)C2 | 2500 | 2 C–N and 2 S–S | 2 C10H17N2, 2 CF2S and SO2 |
| CC(C)(OF)S(=O)(=O)C(C)(C)OF | 1800 | 2 C–S and 2 F–O | 2 C3H6O, SO2 and 2 F |
| CC(C)(CCC(=O)O)C(F)(F)[N+](=O)[O-] | 3200 | 2 C–C, C–N and N–O | C4H8, C2H3O2, CF2O and NO |
| C1CC1C12C3(C4CC4)C4(C5CC5)C1(C1CC1)C1(C5CC5)C2(C2CC2)C3(C2CC2)C41C1CC1 | 2500 | 5 C–C | C30H36 and C2H4 (ethylene) |
| C=CNC(=O)PC12C3C4(PC(=O)NC=C)C1(PC(=O)NC=C)C1(PC(=O)NC=C)C2(PC(=O)NC=C)C3(PC(=O)NC=C)C41PC(=O)NC=C | 3200 | 5 C–C, 4 C–N, 6 C–P and N–H | C14H14N2O2P5, C2H5N, C3H3NO, 3 C2H4N, CHOP and 4 other small pieces |
| COC#CC1CCC1C#N | 3200 | C–C and C–O | C7H6NO and CH3 |
| C1CC1[SiH2]OO[SiH2][SiH](OO[SiH2]C1CC1)OO[SiH2]C1CC1 | 2500 | 2 O–O and 2 Si–H | C6H16O5Si4 and C3H8OSi |
| O=C(OCl)OC(=O)c1cc2ccc3c(C(=O)OC(=O)OCl)cc(C(=O)OC(=O)OCl)c4ccc(c1)c2c34 | 2500 | Cl–O | C22H7Cl2O12 and Cl |